Heats of reaction (calculated, isolated molecules, 298.15 K, machine-learned potential, ±0.6 kcal/mol):

reaction	ΔH (kcal/mol)	ΔG (kcal/mol)
N#CCC(=S)OCCl + chlorine, ClCl ⇌ N#CCC(=S)OC(Cl)Cl + hydrogen chloride, Cl	-24.2	-23.6
N#CCC(=S)OCCl + methane, C ⇌ CCC#N + S=COCCl	3.9	2.0
N#CCCC(=S)OCF + methane, C ⇌ CCCC#N + FCOC=S	6.8	5.2
N#CCCC(=S)OCF + water, O ⇌ NC(=O)CCC(=S)OCF	-20.0	-8.0